**Reaction thermochemistry (calculated, isolated molecules, 298.15 K, ±0.03 eV)**

reaction	type	heat of reaction (eV)
CSCC(=O)N(C)CN(C)C + chlorine (ClCl) -> CSCC(=O)N(C)C(Cl)N(C)C + hydrogen chloride (Cl)	chlorination of a saturated carbon	-1.374
O=Cc1ccnc(S)c1 + hydrogen peroxide (OO) -> O=C(O)c1ccnc(S)c1 + water (O)	oxidation of the C(=O)-H group with hydrogen peroxide	-3.788